Bonds broken and formed, computed (gas phase, 298.15 K, bond dissociation enthalpies in kJ/mol, ±2 kJ/mol):

CC(=O)OCN(C)N=O + hydrogen, [H][H] -> CN(C)N=O + acetic acid, CC(=O)O; broken C-O in CC(=O)OCN(C)N=O 333, H-H in hydrogen, [H][H] 435; formed C-H in CN(C)N=O 375, O-H in acetic acid, CC(=O)O 457; ΔH 768 - 832 = -64 kJ/mol

CN(C)c1coc(C(C)(C)C)n1 + chlorine, ClCl -> CC(C)(C)Cl + CN(C)c1coc(Cl)n1; broken C-C in CN(C)c1coc(C(C)(C)C)n1 459, Cl-Cl in chlorine, ClCl 242; formed C-Cl in CC(C)(C)Cl 357, C-Cl in CN(C)c1coc(Cl)n1 416; ΔH 701 - 773 = -72 kJ/mol

COOC1CCCC1CO + methane, C -> ethanol, CCO + COOC1CCCC1; broken C-C in COOC1CCCC1CO 356, C-H in methane, C 438; formed C-C in ethanol, CCO 364, C-H in COOC1CCCC1 405; ΔH 794 - 769 = 25 kJ/mol

CC(C)c1cccc(NC(=O)C[N+](=O)[O-])c1 + methane, C -> isobutane, CC(C)C + O=C(C[N+](=O)[O-])Nc1ccccc1; broken C-C in CC(C)c1cccc(NC(=O)C[N+](=O)[O-])c1 424, C-H in methane, C 438; formed C-C in isobutane, CC(C)C 369, C-H in O=C(C[N+](=O)[O-])Nc1ccccc1 472; ΔH 862 - 841 = 21 kJ/mol

COC(=O)c1cccc(C(=O)OCCO)c1 + methane, C -> COC(=O)c1cccc(C(=O)OCC(C)O)c1 + hydrogen, [H][H]; broken C-H in COC(=O)c1cccc(C(=O)OCCO)c1 381, C-H in methane, C 438; formed C-C in COC(=O)c1cccc(C(=O)OCC(C)O)c1 348, H-H in hydrogen, [H][H] 435; ΔH 819 - 783 = 36 kJ/mol

CC(=O)OC1CC(=O)N(Cl)C1 + chlorine, ClCl -> CC(=O)OC1CC(=O)N(Cl)C1Cl + hydrogen chloride, Cl; broken C-H in CC(=O)OC1CC(=O)N(Cl)C1 393, Cl-Cl in chlorine, ClCl 242; formed C-Cl in CC(=O)OC1CC(=O)N(Cl)C1Cl 332, H-Cl in hydrogen chloride, Cl 431; ΔH 635 - 763 = -128 kJ/mol